Computed conformers of NCc1cc(Cl)cc(N)n1 (gas phase, atoms numbered as in the SMILES, hydrogens last, machine-learned potential, ±0.1 kcal/mol):

conformer,shape,relative energy (kcal/mol)
1,H11-N1-C2-C3 -54°; N1-C2-C3-C4 -175°; C7-C8-N9-H17 -164°,0.00
2,H11-N1-C2-C3 -52°; N1-C2-C3-C4 -126°; C7-C8-N9-H17 -163°,0.03
3,H11-N1-C2-C3 177°; N1-C2-C3-C4 89°; C7-C8-N9-H17 -27°,1.89